Computed bond strengths (isolated molecules, 298.15 K, machine-learned potential, ±0.02 eV)

**CN(C)C=Cc1ccc(Cl)cc1**

{"bond": "C-N", "radicals_formed": "methyl radical, [CH3] + C[N]C=Cc1ccc(Cl)cc1", "bond_dissociation_enthalpy_ev": 2.772}
{"bond": "C-H", "radicals_formed": "[CH2]N(C)C=Cc1ccc(Cl)cc1 + hydrogen atom, [H]", "bond_dissociation_enthalpy_ev": 3.923}
{"bond": "C-N", "radicals_formed": "C[N]C + [CH]=Cc1ccc(Cl)cc1", "bond_dissociation_enthalpy_ev": 4.178}
{"bond": "C-Cl", "radicals_formed": "CN(C)C=Cc1cc[c]cc1 + chlorine atom, [Cl]", "bond_dissociation_enthalpy_ev": 4.230}
{"bond": "C-H", "radicals_formed": "CN(C)[C]=Cc1ccc(Cl)cc1 + hydrogen atom, [H]", "bond_dissociation_enthalpy_ev": 4.567}
{"bond": "C-H", "radicals_formed": "CN(C)C=[C]c1ccc(Cl)cc1 + hydrogen atom, [H]", "bond_dissociation_enthalpy_ev": 4.583}
{"bond": "C-H", "radicals_formed": "CN(C)C=Cc1[c]cc(Cl)cc1 + hydrogen atom, [H]", "bond_dissociation_enthalpy_ev": 4.842}
{"bond": "C-H", "radicals_formed": "CN(C)C=Cc1c[c]c(Cl)cc1 + hydrogen atom, [H]", "bond_dissociation_enthalpy_ev": 4.941}
{"bond": "C-C", "radicals_formed": "[CH]=CN(C)C + Clc1cc[c]cc1", "bond_dissociation_enthalpy_ev": 5.150}

**CN(C)C=Cc1ccco1**

{"bond": "C-N", "radicals_formed": "methyl radical, [CH3] + C[N]C=Cc1ccco1", "bond_dissociation_enthalpy_ev": 2.666}
{"bond": "C-H", "radicals_formed": "[CH2]N(C)C=Cc1ccco1 + hydrogen atom, [H]", "bond_dissociation_enthalpy_ev": 3.914}
{"bond": "C-N", "radicals_formed": "C[N]C + [CH]=Cc1ccco1", "bond_dissociation_enthalpy_ev": 4.250}
{"bond": "C-H", "radicals_formed": "CN(C)C=[C]c1ccco1 + hydrogen atom, [H]", "bond_dissociation_enthalpy_ev": 4.544}
{"bond": "C-H", "radicals_formed": "CN(C)[C]=Cc1ccco1 + hydrogen atom, [H]", "bond_dissociation_enthalpy_ev": 4.627}
{"bond": "C-H", "radicals_formed": "CN(C)C=Cc1c[c]co1 + hydrogen atom, [H]", "bond_dissociation_enthalpy_ev": 5.186}
{"bond": "C-H", "radicals_formed": "CN(C)C=Cc1cc[c]o1 + hydrogen atom, [H]", "bond_dissociation_enthalpy_ev": 5.191}
{"bond": "C-H", "radicals_formed": "CN(C)C=Cc1[c]cco1 + hydrogen atom, [H]", "bond_dissociation_enthalpy_ev": 5.199}
{"bond": "C-C", "radicals_formed": "[CH]=CN(C)C + [c]1ccco1", "bond_dissociation_enthalpy_ev": 5.559}

**CN(C)CN(C)C=CC(=O)O**

{"bond": "C-N", "radicals_formed": "[CH2]N(C)C + C[N]C=CC(=O)O", "bond_dissociation_enthalpy_ev": 3.008}
{"bond": "C-N", "radicals_formed": "C[N]C + [CH2]N(C)C=CC(=O)O", "bond_dissociation_enthalpy_ev": 3.217}
{"bond": "C-N", "radicals_formed": "CN(C)C[N]C=CC(=O)O + methyl radical, [CH3]", "bond_dissociation_enthalpy_ev": 3.264}
{"bond": "C-N", "radicals_formed": "methyl radical, [CH3] + C[N]CN(C)C=CC(=O)O", "bond_dissociation_enthalpy_ev": 3.490}
{"bond": "C-H", "radicals_formed": "[CH2]N(C=CC(=O)O)CN(C)C + hydrogen atom, [H]", "bond_dissociation_enthalpy_ev": 4.010}
{"bond": "C-H", "radicals_formed": "[CH2]N(C)CN(C)C=CC(=O)O + hydrogen atom, [H]", "bond_dissociation_enthalpy_ev": 4.029}
{"bond": "C-H", "radicals_formed": "CN(C)[CH]N(C)C=CC(=O)O + hydrogen atom, [H]", "bond_dissociation_enthalpy_ev": 4.053}
{"bond": "C-N", "radicals_formed": "C[N]CN(C)C + [CH]=CC(=O)O", "bond_dissociation_enthalpy_ev": 4.520}
{"bond": "C-O", "radicals_formed": "CN(C)CN(C)C=C[C]=O + hydroxyl radical, [OH]", "bond_dissociation_enthalpy_ev": 4.663}
{"bond": "C-H", "radicals_formed": "CN(C)CN(C)[C]=CC(=O)O + hydrogen atom, [H]", "bond_dissociation_enthalpy_ev": 4.689}
{"bond": "O-H", "radicals_formed": "CN(C)CN(C)C=CC([O])=O + hydrogen atom, [H]", "bond_dissociation_enthalpy_ev": 4.706}
{"bond": "C-C", "radicals_formed": "[CH]=CN(C)CN(C)C + O=[C]O", "bond_dissociation_enthalpy_ev": 4.875}
{"bond": "C-H", "radicals_formed": "CN(C)CN(C)C=[C]C(=O)O + hydrogen atom, [H]", "bond_dissociation_enthalpy_ev": 4.983}